**Calculated proton affinities of Cc1nnc(OC#N)o1 (gas phase, 298.15 K, machine-learned potential, ±2 kJ/mol)**

| ion formed | atom | proton affinity (kJ/mol) |
| --- | --- | --- |
| Cc1[nH+]nc(OC#N)o1 | N | 827.5 |
| Cc1n[nH+]c(OC#N)o1 | N | 817.3 |
| Cc1nnc(OC#[NH+])o1 | N | 758.0 |
| Cc1nnc([OH+]C#N)o1 | O | 516.2 |